Calculated tautomeric equilibria (isolated molecules, 298.15 K, machine-learned potential, ±0.5 kcal/mol):

tautomer A: tautomer B, ΔH (A to B) (kcal/mol), ΔG (A to B) (kcal/mol)
- COC(=O)COCCc1ccccc1: COC(O)=COCCc1ccccc1, 24.5, 24.9
- COC(=O)COCCl: COC(O)=COCCl, 26.0, 26.3
- COC(=O)COCN: COC(O)=COCN, 24.1, 24.4
- COC(=O)COCNC(C)=O: C=C(O)NCOC=C(O)OC, 51.5, 52.4
- COC(=O)COCNC(C)=O: COC(=O)COCN=C(C)O, 12.1, 12.9
- COC(=O)COCNC(C)=O: C=C(O)NCOCC(=O)OC, 23.4, 24.9
- COC(=O)COCNC(C)=O: COC(O)=COCNC(C)=O, 22.5, 23.0